Heats of reaction (calculated, isolated molecules, 298.15 K, machine-learned potential, ±0.8 kcal/mol):

| reaction | ΔH (kcal/mol) | Gibbs energy of reaction (kcal/mol) |
| --- | --- | --- |
| CC(C)CNC(=O)C(C=O)CN(C)C + C#N = CC(C)CNC(=O)C(CN(C)C)C(O)C#N | -15.0 | -3.5 |